Calculated effects of one substituent (isolated molecules, 298.15 K, from a machine-learned potential, ±2 kJ/mol):

Bond dissociation enthalpy

substituent: molecule; product; bond dissociation enthalpy (kJ/mol)
- vinyl: C=CC(C)CCO; C=C[CH]C + [CH2]CO; 311
- formyl: CC(C=O)CCO; C[CH]C=O + [CH2]CO; 333
- cyano: CC(C#N)CCO; C[CH]C#N + [CH2]CO; 346
- carboxy: CC(CCO)C(=O)O; C[CH]C(=O)O + [CH2]CO; 347
- peroxycarboxy: CC(CCO)C(=O)OO; C[CH]C(=O)OO + [CH2]CO; 348
- methoxycarbonyl: COC(=O)C(C)CCO; C[CH]C(=O)OC + [CH2]CO; 349
- carbamoyl: CC(CCO)C(N)=O; C[CH]C(N)=O + [CH2]CO; 354
- tert-butyl: CC(CCO)C(C)(C)C; C[CH]C(C)(C)C + [CH2]CO; 357
- amino: CC(N)CCO; C[CH]N + [CH2]CO; 358
- isopropyl: CC(C)C(C)CCO; C[CH]C(C)C + [CH2]CO; 361
- methyl: CC(C)CCO; C[CH]C + [CH2]CO; 365
- methoxy: COC(C)CCO; C[CH]OC + [CH2]CO; 366
- acetamido: CC(=O)NC(C)CCO; C[CH]NC(C)=O + [CH2]CO; 369
- hydroxy: CC(O)CCO; C[CH]O + [CH2]CO; 369
- benzyl: CC(CCO)Cc1ccccc1; C[CH]Cc1ccccc1 + [CH2]CO; 369
- chloro: CC(Cl)CCO; C[CH]Cl + [CH2]CO; 372
- hydroxymethyl: CC(CO)CCO; C[CH]CO + [CH2]CO; 375
- bromo: CC(Br)CCO; C[CH]Br + [CH2]CO; 377
- trifluoromethyl: CC(CCO)C(F)(F)F; C[CH]C(F)(F)F + [CH2]CO; 379
- aminomethyl: CC(CN)CCO; C[CH]CN + [CH2]CO; 382

- methylthio: CSCC#CCC(C)C; CSCC#C[CH]C(C)C + [H]; 373
- tert-butyl: CC(C)CC#CCC(C)(C)C; CC(C)[CH]C#CCC(C)(C)C + [H]; 373
- mercapto: CC(C)CC#CCS; CC(C)[CH]C#CCS + [H]; 374
- benzyl: CC(C)CC#CCCc1ccccc1; CC(C)[CH]C#CCCc1ccccc1 + [H]; 374
- isopropyl: CC(C)CC#CCC(C)C; CC(C)[CH]C#CCC(C)C + [H]; 374
- methyl: CCC#CCC(C)C; CCC#C[CH]C(C)C + [H]; 374
- ethyl: CCCC#CCC(C)C; CCCC#C[CH]C(C)C + [H]; 374
- dimethylamino: CC(C)CC#CCN(C)C; CC(C)[CH]C#CCN(C)C + [H]; 374
- cyclopropyl: CC(C)CC#CCC1CC1; CC(C)[CH]C#CCC1CC1 + [H]; 374
- phenyl: CC(C)CC#CCc1ccccc1; CC(C)[CH]C#CCc1ccccc1 + [H]; 375
- nitro: CC(C)CC#CC[N+](=O)[O-]; CC(C)[CH]C#CC[N+](=O)[O-] + [H]; 375
- aminomethyl: CC(C)CC#CCCN; CC(C)[CH]C#CCCN + [H]; 375
- carboxy: CC(C)CC#CCC(=O)O; CC(C)[CH]C#CCC(=O)O + [H]; 375
- methoxycarbonyl: COC(=O)CC#CCC(C)C; COC(=O)CC#C[CH]C(C)C + [H]; 375
- acetyl: CC(=O)CC#CCC(C)C; CC(=O)CC#C[CH]C(C)C + [H]; 375
- acetoxy: CC(=O)OCC#CCC(C)C; CC(=O)OCC#C[CH]C(C)C + [H]; 376
- ethynyl: C#CCC#CCC(C)C; C#CCC#C[CH]C(C)C + [H]; 376
- methylsulfonyl: CC(C)CC#CCS(C)(=O)=O; CC(C)[CH]C#CCS(C)(=O)=O + [H]; 376
- trifluoromethyl: CC(C)CC#CCC(F)(F)F; CC(C)[CH]C#CCC(F)(F)F + [H]; 377
- cyano: CC(C)CC#CCC#N; CC(C)[CH]C#CCC#N + [H]; 377

Proton affinity

substituent: molecule; product; proton affinity (kJ/mol)
- isopropyl: CC(C)c1cccc(C(=O)CC(N)=O)c1; CC(C)c1cccc(C(=[OH+])CC(N)=O)c1; 859
- aminomethyl: NCc1cccc(C(=O)CC(N)=O)c1; NCc1cccc(C(=[OH+])CC(N)=O)c1; 869
- dimethylamino: CN(C)c1cccc(C(=O)CC(N)=O)c1; CN(C)c1cccc(C(=[OH+])CC(N)=O)c1; 876
- cyclopropyl: NC(=O)CC(=O)c1cccc(C2CC2)c1; NC(=O)CC(=[OH+])c1cccc(C2CC2)c1; 920
- ethyl: CCc1cccc(C(=O)CC(N)=O)c1; CCc1cccc(C(=[OH+])CC(N)=O)c1; 923
- acetamido: CC(=O)Nc1cccc(C(=O)CC(N)=O)c1; CC(=O)Nc1cccc(C(=[OH+])CC(N)=O)c1; 923
- tert-butyl: CC(C)(C)c1cccc(C(=O)CC(N)=O)c1; CC(C)(C)c1cccc(C(=[OH+])CC(N)=O)c1; 923
- amino: NC(=O)CC(=O)c1cccc(N)c1; NC(=O)CC(=[OH+])c1cccc(N)c1; 928